Bond dissociation enthalpies (calculated, isolated molecules, 298.15 K, some bonds left out, ±0.5 kcal/mol):

**C1CC(C2CC2)CO1**

bond: radicals formed; bond dissociation enthalpy (kcal/mol)
- C-H: [CH]1OCCC1C1CC1 + [H] (hydrogen atom); 93.2
- C-H: [CH]1CC(C2CC2)CO1 + [H] (hydrogen atom); 93.3
- C-H: C1C[C](C2CC2)CO1 + [H] (hydrogen atom); 94.9
- C-C: [CH]1CCOC1 + [CH]1CC1; 96.5
- C-H: [CH]1COCC1C1CC1 + [H] (hydrogen atom); 98.1
- C-H: C1CC([C]2CC2)CO1 + [H] (hydrogen atom); 106.2
- C-H: [CH]1CC1C1CCOC1 + [H] (hydrogen atom); 108.8

**O=Cc1ncnc(O)n1**

- C-C: [CH]=O (formyl radical) + Oc1n[c]ncn1; 90.0
- C-H: O=Cc1n[c]nc(O)n1 + [H] (hydrogen atom); 109.1
- O-H: [O]c1ncnc(C=O)n1 + [H] (hydrogen atom); 117.0
- C-O: O=Cc1n[c]ncn1 + [OH] (hydroxyl radical); 120.2

**CN(C)CC#CCO**

- C-N: C[N]C + [CH2]C#CCO; 67.6
- C-H: CN(C)[CH]C#CCO + [H] (hydrogen atom); 80.3
- C-O: [CH2]C#CCN(C)C + [OH] (hydroxyl radical); 80.4
- C-N: [CH3] (methyl radical) + C[N]CC#CCO; 80.4
- C-H: CN(C)CC#C[CH]O + [H] (hydrogen atom); 83.7
- C-H: [CH2]N(C)CC#CCO + [H] (hydrogen atom); 93.0
- O-H: CN(C)CC#CC[O] + [H] (hydrogen atom); 105.8
- C-C: [CH2]N(C)C + [C]#CCO; 115.8
- C-C: [C]#CCN(C)C + [CH2]O; 118.3